Proton affinities, calculated (isolated molecules, 298.15 K, ±0.5 kcal/mol)

**CCC(N)C(=O)NCCC(=O)O**

ion formed,atom,proton affinity (kcal/mol)
CCC([NH3+])C(=O)NCCC(=O)O,N,227.4
CCC(N)C(=[OH+])NCCC(=O)O,O,226.9

**CCC(N)C(=O)NCCN**

ion formed,atom,proton affinity (kcal/mol)
CCC(N)C(=O)NCC[NH3+],N,237.2
CCC([NH3+])C(=O)NCCN,N,227.9